# Acidities, calculated (isolated molecules, 298.15 K, ±0.5 kcal/mol)

## NC(=O)N1CCOCC1

| ion formed | atom | deprotonation enthalpy (kcal/mol) |
| --- | --- | --- |
| [NH-]C(=O)N1CCOCC1 | N | 356.3 |

## NC1CN(F)CCO1

| ion formed | atom | deprotonation enthalpy (kcal/mol) |
| --- | --- | --- |
| [NH-]C1CN(F)CCO1 | N | 378.8 |

## NC1CN(N)CCO1

| ion formed | atom | deprotonation enthalpy (kcal/mol) |
| --- | --- | --- |
| [NH-]C1CN(N)CCO1 | N | 384.7 |
| [NH-]N1CCOC(N)C1 | N | 385.0 |

## NC1CN([N+](=O)[O-])CCO1

| ion formed | atom | deprotonation enthalpy (kcal/mol) |
| --- | --- | --- |
| [NH-]C1CN([N+](=O)[O-])CCO1 | N | 372.8 |